## Reaction enthalpies from bond strengths, calculated (isolated molecules, 298.15 K, bond dissociation enthalpies in kJ/mol, ±2 kJ/mol)

C=CCC(CC=O)COC + [H][H] → C=O + C=CCC(C)COC; broken C-C in C=CCC(CC=O)COC 353, H-H in [H][H] 435; formed C-H in C=O 368, C-H in C=CCC(C)COC 426; ΔH 788 - 794 = -6 kJ/mol

CC#CC(CC=O)CCC(=O)O + BrBr → CC#CBr + O=CCC(Br)CCC(=O)O; broken C-C in CC#CC(CC=O)CCC(=O)O 516, Br-Br in BrBr 192; formed C-Br in CC#CBr 400, C-Br in O=CCC(Br)CCC(=O)O 293; ΔH 708 - 693 = 15 kJ/mol

CC#CCC(CC=O)C(C)(C)C + OO → CC#CCC(O)CC=O + CC(C)(C)O; broken C-C in CC#CCC(CC=O)C(C)(C)C 350, O-O in OO 210; formed C-O in CC#CCC(O)CC=O 413, C-O in CC(C)(C)O 402; ΔH 560 - 815 = -255 kJ/mol